# Calculated conformers (gas phase, atoms numbered as in the SMILES, hydrogens last, ±0.1 kcal/mol)

## CN1CN[C@]2(CO)C[C@@H](C(F)(F)F)S[C@@]2([Si](C)(C)C)C1

conformer: shape | energy above the lowest (kcal/mol)
- 1: N4-C5-C6-O7 -64°; C5-C6-O7-H29 -99°; C8-C9-C10-F11 52°; S14-C15-Si16-C17 -33°; C1 on N2 equatorial; C6 on C5 axial; C8 on C5 equatorial; S14 on C15 equatorial; Si16 on C15 axial | 0.00
- 2: N4-C5-C6-O7 -57°; C5-C6-O7-H29 -162°; C8-C9-C10-F11 177°; S14-C15-Si16-C17 81°; C1 on N2 equatorial; C6 on C5 axial; C8 on C5 equatorial; S14 on C15 equatorial; Si16 on C15 axial | 0.11
- 3: N4-C5-C6-O7 47°; C5-C6-O7-H29 172°; C8-C9-C10-F11 55°; S14-C15-Si16-C17 -32°; C1 on N2 equatorial; C6 on C5 axial; C8 on C5 equatorial; S14 on C15 equatorial; Si16 on C15 axial | 5.24

## CN1CN[C@]2(NC(=O)C[C@H](CC(F)(F)F)n3cnnn3)CCC[C@H]12

- 1: N4-C5-N6-C7 -71°; C5-N6-C7-O8 -10°; N6-C7-C9-C10 -128°; C7-C9-C10-C11 175°; C9-C10-C11-C12 166° | 0.00
- 2: N4-C5-N6-C7 58°; C5-N6-C7-O8 -4°; N6-C7-C9-C10 -118°; C7-C9-C10-C11 177°; C9-C10-C11-C12 167°; hydrogen bond N4-H···O8 2.21 Å | 0.91
- 3: N4-C5-N6-C7 -60°; C5-N6-C7-O8 -9°; N6-C7-C9-C10 -160°; C7-C9-C10-C11 46°; C9-C10-C11-C12 56° | 2.50
- 4: N4-C5-N6-C7 -64°; C5-N6-C7-O8 -10°; N6-C7-C9-C10 -161°; C7-C9-C10-C11 46°; C9-C10-C11-C12 56° | 2.66
- 5: N4-C5-N6-C7 -56°; C5-N6-C7-O8 -1°; N6-C7-C9-C10 164°; C7-C9-C10-C11 -68°; C9-C10-C11-C12 176°; hydrogen bond N4-H···O8 2.28 Å | 2.98

## CN1CN[C@]23C[C@H](C(F)(F)F)[C@H](C(N)=O)C[C@H]2NCC[C@@H]13

- 1: C6-C7-C8-F9 178°; C7-C12-C13-N14 -72°; C12-C13-N14-H32 0°; hydrogen bond N14-H···N4 1.98 Å | 0.00
- 2: C6-C7-C8-F9 -88°; C7-C12-C13-N14 -102°; C12-C13-N14-H32 22°; N4 on C5 axial; C21 on C5 equatorial; C8 on C7 axial; C13 on C12 equatorial; N18 on C17 axial; N4 on C5 equatorial; C6 on C5 axial; C16 on C17 equatorial; N2 on C21 equatorial | 0.30
- 3: C6-C7-C8-F9 36°; C7-C12-C13-N14 68°; C12-C13-N14-H32 -21°; N4 on C5 axial; C21 on C5 equatorial; C8 on C7 axial; C13 on C12 equatorial; N18 on C17 axial; N4 on C5 equatorial; C6 on C5 axial; C16 on C17 equatorial; N2 on C21 equatorial | 0.84
- 4: C6-C7-C8-F9 158°; C7-C12-C13-N14 -111°; C12-C13-N14-H32 12°; N4 on C5 axial; C21 on C5 equatorial; C8 on C7 axial; C13 on C12 equatorial; N18 on C17 axial; N4 on C5 equatorial; C6 on C5 axial; C16 on C17 equatorial; N2 on C21 equatorial | 1.45
- 5: C6-C7-C8-F9 153°; C7-C12-C13-N14 -104°; C12-C13-N14-H32 170°; N4 on C5 axial; C21 on C5 equatorial; C8 on C7 axial; C13 on C12 equatorial; N18 on C17 axial; N4 on C5 equatorial; C6 on C5 axial; C16 on C17 equatorial; N2 on C21 equatorial | 1.87

## CN1CNC[C@H](CN)[C@@H]1NO

- 1: C5-C6-C7-N8 -47°; C6-C7-N8-H23 -159°; C6-C9-N10-O11 -66°; C9-N10-O11-H27 95°; C1 on N2 equatorial; C7 on C6 equatorial; N10 on C9 axial; hydrogen bond O11-H···N8 1.94 Å | 0.00
- 2: C5-C6-C7-N8 -176°; C6-C7-N8-H23 78°; C6-C9-N10-O11 -177°; C9-N10-O11-H27 37°; C1 on N2 axial; C7 on C6 equatorial; N10 on C9 axial; hydrogen bond O11-H···N2 2.06 Å | 0.09
- 3: C5-C6-C7-N8 -57°; C6-C7-N8-H23 -176°; C6-C9-N10-O11 157°; C9-N10-O11-H27 -123°; C1 on N2 equatorial; C7 on C6 axial; N10 on C9 equatorial; hydrogen bond N4-H···N8 2.26 Å | 0.23
- 4: C5-C6-C7-N8 -170°; C6-C7-N8-H23 -62°; C6-C9-N10-O11 164°; C9-N10-O11-H27 127°; C1 on N2 equatorial; C7 on C6 equatorial; N10 on C9 axial | 1.56
- 5: C5-C6-C7-N8 176°; C6-C7-N8-H23 67°; C6-C9-N10-O11 86°; C9-N10-O11-H27 124°; C1 on N2 equatorial; C7 on C6 equatorial; N10 on C9 axial | 1.79